Calculated heats of reaction (isolated molecules, 298.15 K, machine-learned potential, ±0.03 eV)

| reaction | type | ΔH (eV) | ΔG (eV) |
| --- | --- | --- | --- |
| C=Cc1ccc(N(C)C)s1 + O[N+](=O)[O-] (nitric acid) → C=Cc1sc(N(C)C)cc1[N+](=O)[O-] + O (water) | nitration of the aromatic ring with nitric acid | -1.247 | -1.194 |
| C=Cc1ccc(N(C)C)s1 + Br (hydrogen bromide) → CN(C)c1ccc(CCBr)s1 | addition of hydrogen bromide to the C=C bond | -0.575 | -0.126 |
| C=Cc1ccc(N(C)C)s1 + C=CC=C (1,3-butadiene) → CN(C)c1ccc(C2CC=CCC2)s1 | Diels-Alder reaction with 1,3-butadiene | -1.561 | -0.922 |
| C=Cc1ccc(N(C)C)s1 + Cl (hydrogen chloride) → CN(C)c1ccc(CCCl)s1 | addition of hydrogen chloride to the C=C bond | -0.479 | -0.036 |